# Conformers (computed, gas phase, atoms numbered as in the SMILES, hydrogens last, from a machine-learned potential, ±0.4 kJ/mol)

## O=C(O)CCC(=O)/N=C\c1ccc(F)cc1

conformer,shape,ΔE (kJ/mol)
1,O1-C2-O3-H17 1°; O1-C2-C4-C5 -22°; C2-C4-C5-C6 -67°; C4-C5-C6-O7 2°; C5-C6-N8-C9 -100°,0.00
2,O1-C2-O3-H17 173°; O1-C2-C4-C5 -100°; C2-C4-C5-C6 -72°; C4-C5-C6-O7 -7°; C5-C6-N8-C9 -83°; hydrogen bond O3-H···O7 1.85 Å,8.69
3,O1-C2-O3-H17 172°; O1-C2-C4-C5 -99°; C2-C4-C5-C6 -71°; C4-C5-C6-O7 -9°; C5-C6-N8-C9 -82°; hydrogen bond O3-H···O7 1.86 Å,8.76
4,O1-C2-O3-H17 -1°; O1-C2-C4-C5 -21°; C2-C4-C5-C6 -82°; C4-C5-C6-O7 -137°; C5-C6-N8-C9 90°,14.00
5,O1-C2-O3-H17 1°; O1-C2-C4-C5 22°; C2-C4-C5-C6 82°; C4-C5-C6-O7 131°; C5-C6-N8-C9 -89°,14.06

## O=C/C=N/C(=O)CC(F)(F)F

conformer,shape,ΔE (kJ/mol)
1,O1-C2-C3-N4 178°; C3-N4-C5-O6 -68°; N4-C5-C7-C8 -73°; C5-C7-C8-F9 -53°,0.00
2,O1-C2-C3-N4 178°; C3-N4-C5-O6 -52°; N4-C5-C7-C8 -174°; C5-C7-C8-F9 178°,1.63
3,O1-C2-C3-N4 178°; C3-N4-C5-O6 -60°; N4-C5-C7-C8 65°; C5-C7-C8-F9 -72°,4.79

15
O=C/C=N/C(=O)CC(F)(F)F conformer 1, 0.00 kJ/mol
O -2.869 -1.219 2.370
C -1.850 -1.512 1.796
C -1.398 -0.788 0.574
N -0.297 -1.135 0.043
C 0.117 -0.498 -1.144
O -0.456 -0.652 -2.191
C 1.402 0.295 -1.017
C 1.213 1.578 -0.244
F 0.210 2.305 -0.746
F 0.932 1.356 1.045
F 2.318 2.323 -0.290
H -1.185 -2.324 2.126
H -2.036 0.013 0.198
H 2.159 -0.294 -0.502
H 1.740 0.551 -2.016

15
O=C/C=N/C(=O)CC(F)(F)F conformer 2, 1.63 kJ/mol
O 3.858 2.000 -0.472
C 3.199 1.120 0.026
C 1.710 1.134 -0.017
N 1.082 0.154 0.498
C -0.338 0.230 0.481
O -0.944 1.180 0.898
C -0.957 -1.045 -0.037
C -2.451 -0.968 -0.221
F -2.901 -2.125 -0.727
F -3.093 -0.760 0.925
F -2.796 -0.002 -1.073
H 3.643 0.255 0.540
H 1.224 1.988 -0.489
H -0.730 -1.851 0.660
H -0.505 -1.309 -0.992

15
O=C/C=N/C(=O)CC(F)(F)F conformer 3, 4.79 kJ/mol
O 2.261 -3.330 1.135
C 1.282 -2.733 0.759
C 1.134 -1.265 0.962
N 0.093 -0.694 0.508
C -0.067 0.687 0.755
O -0.127 1.143 1.866
C -0.218 1.532 -0.492
C -1.473 1.230 -1.280
F -1.415 0.056 -1.907
F -2.552 1.219 -0.495
F -1.660 2.170 -2.212
H 0.440 -3.220 0.246
H 1.932 -0.747 1.496
H -0.259 2.572 -0.182
H 0.629 1.379 -1.159

## O=C/C=N/C(=O)CCc1ccccc1

conformer,shape,ΔE (kJ/mol)
1,O1-C2-C3-N4 179°; C3-N4-C5-O6 -78°; N4-C5-C7-C8 -120°; C5-C7-C8-C9 56°; C7-C8-C9-C10 -104°,0.00
2,O1-C2-C3-N4 178°; C3-N4-C5-O6 -68°; N4-C5-C7-C8 -45°; C5-C7-C8-C9 -49°; C7-C8-C9-C10 -37°,3.87

## O=C/C=N/C(=O)Cc1ccc(C(F)(F)F)cc1

conformer,shape,ΔE (kJ/mol)
1,O1-C2-C3-N4 178°; C3-N4-C5-O6 -79°; N4-C5-C7-C8 -73°; C5-C7-C8-C9 105°; C10-C11-C12-F13 24°,0.00
2,O1-C2-C3-N4 -177°; C3-N4-C5-O6 54°; N4-C5-C7-C8 -83°; C5-C7-C8-C9 -76°; C10-C11-C12-F13 36°,3.56
3,O1-C2-C3-N4 -177°; C3-N4-C5-O6 55°; N4-C5-C7-C8 -83°; C5-C7-C8-C9 -77°; C10-C11-C12-F13 72°,3.69
4,O1-C2-C3-N4 -177°; C3-N4-C5-O6 54°; N4-C5-C7-C8 -82°; C5-C7-C8-C9 102°; C10-C11-C12-F13 -71°,3.74
5,O1-C2-C3-N4 -177°; C3-N4-C5-O6 61°; N4-C5-C7-C8 -179°; C5-C7-C8-C9 -87°; C10-C11-C12-F13 174°,4.63